# Bond dissociation enthalpies (computed, isolated molecules, 298.15 K, machine-learned potential, ±1.8 kJ/mol)

## N#CCCC#N

{"bond": "C-C", "radicals_formed": "[CH2]C#N + [CH2]C#N", "bond_dissociation_enthalpy_kj_per_mol": 309.2}
{"bond": "C-H", "radicals_formed": "N#C[CH]CC#N + hydrogen atom ([H])", "bond_dissociation_enthalpy_kj_per_mol": 395.6}
{"bond": "C-C", "radicals_formed": "[C]#N + [CH2]CC#N", "bond_dissociation_enthalpy_kj_per_mol": 498.1}

## N#CCCCC#N

{"bond": "C-C", "radicals_formed": "[CH2]C#N + [CH2]CC#N", "bond_dissociation_enthalpy_kj_per_mol": 351.5}
{"bond": "C-H", "radicals_formed": "N#C[CH]CCC#N + hydrogen atom ([H])", "bond_dissociation_enthalpy_kj_per_mol": 393.0}
{"bond": "C-H", "radicals_formed": "N#CC[CH]CC#N + hydrogen atom ([H])", "bond_dissociation_enthalpy_kj_per_mol": 427.6}
{"bond": "C-C", "radicals_formed": "[C]#N + [CH2]CCC#N", "bond_dissociation_enthalpy_kj_per_mol": 504.8}

## N#CCCCC=O

{"bond": "C-C", "radicals_formed": "[CH2]C#N + [CH2]CC=O", "bond_dissociation_enthalpy_kj_per_mol": 351.2}
{"bond": "C-C", "radicals_formed": "[CH2]CCC#N + formyl radical ([CH]=O)", "bond_dissociation_enthalpy_kj_per_mol": 354.3}
{"bond": "C-C", "radicals_formed": "[CH2]CC#N + [CH2]C=O", "bond_dissociation_enthalpy_kj_per_mol": 355.2}
{"bond": "C-H", "radicals_formed": "N#CCCC[C]=O + hydrogen atom ([H])", "bond_dissociation_enthalpy_kj_per_mol": 377.2}
{"bond": "C-H", "radicals_formed": "N#CCC[CH]C=O + hydrogen atom ([H])", "bond_dissociation_enthalpy_kj_per_mol": 386.0}
{"bond": "C-H", "radicals_formed": "N#C[CH]CCC=O + hydrogen atom ([H])", "bond_dissociation_enthalpy_kj_per_mol": 392.0}
{"bond": "C-H", "radicals_formed": "N#CC[CH]CC=O + hydrogen atom ([H])", "bond_dissociation_enthalpy_kj_per_mol": 421.6}
{"bond": "C-C", "radicals_formed": "[C]#N + [CH2]CCC=O", "bond_dissociation_enthalpy_kj_per_mol": 510.3}